Calculated geometry (gas phase, Å, at the energy minimum):

36
C12H16N4O4
H -4.136 -1.356 -4.769
O 2.958 -0.574 -1.994
C 0.042 0.087 1.068
H 1.084 0.120 3.621
N -3.419 0.304 -3.755
H -2.574 1.759 -2.550
C -0.756 -0.689 0.015
C -2.082 -0.233 -1.867
H 2.047 1.500 -1.445
O -1.473 -0.124 2.928
H 2.234 -1.164 3.291
N -2.199 -1.533 -2.027
C 0.921 1.189 0.457
C -2.943 -1.925 -3.076
H 3.177 -1.508 -2.000
H 3.241 1.127 3.043
H -0.094 -1.344 -0.549
C -3.543 -1.024 -3.930
C 2.634 0.695 2.247
N 2.161 -0.447 -0.844
H 2.514 2.515 1.080
H -0.923 -0.927 2.844
C -0.997 0.729 2.011
N 0.766 -0.924 1.844
C 1.748 0.750 -0.715
C 1.686 -0.342 2.834
H 1.223 2.326 2.254
H -3.051 -2.991 -3.221
H 3.315 0.208 1.546
H -1.524 -1.300 0.490
H 1.301 -1.486 1.191
H 0.252 1.973 0.106
C -2.693 0.699 -2.727
C 1.843 1.785 1.536
O -1.387 1.859 1.920
O -1.355 0.266 -0.854

Structure: O=C(O)[C@]1(COc2cnccn2)NCCC[C@H]1/C=N/O

36
C12H16N4O4
H -1.815 2.897 0.853
N -1.234 0.909 1.022
H 0.409 -1.179 0.671
H -1.142 0.196 1.735
N 0.104 -3.164 -0.953
O -0.991 -1.134 -0.861
O 0.314 2.093 -1.925
H 3.874 -1.026 0.648
O 3.095 -0.478 0.763
H -1.106 -5.983 -2.332
C -2.078 -2.927 -1.901
N -2.138 -4.184 -2.291
H 1.033 -0.698 -0.906
C -0.482 1.585 -1.182
C -1.067 -4.951 -2.015
C -1.456 2.223 1.635
C -0.217 2.825 2.279
H 2.549 2.246 -0.841
H 1.836 3.241 1.740
C 0.928 2.853 1.277
H -0.443 3.831 2.636
C 0.180 -0.614 -0.234
C 0.035 -4.445 -1.359
H -2.197 1.109 -0.681
C -0.949 -2.426 -1.227
H 1.421 0.798 1.604
H 0.892 -5.067 -1.144
H -2.264 2.112 2.357
C 2.404 1.435 -0.141
N 3.344 0.572 -0.145
H 0.074 2.228 3.148
O -1.792 1.592 -1.426
C 1.197 1.442 0.750
H 0.684 3.514 0.441
H -2.918 -2.277 -2.109
C -0.086 0.847 0.116

Structure: O=C(O)[C@]1(COc2cnccn2)NCCC[C@@H]1/C=N\O

23
C8H9N3O3
H -1.765 -0.727 -0.148
H 1.860 1.024 1.325
C 0.391 -0.847 -1.809
O 3.232 0.159 -2.111
O 2.466 0.594 -4.093
N -3.224 -0.177 1.989
C -1.236 -0.196 0.627
C 0.151 1.159 2.622
H 0.688 1.685 3.398
C -1.194 0.863 2.800
H 0.935 -1.212 -3.837
N 0.840 -0.240 -0.689
H -3.730 0.410 2.630
C 0.813 0.790 1.462
C -1.892 0.184 1.801
H 2.001 -2.011 -2.640
O -0.738 -1.242 -2.021
C 0.110 0.110 0.466
N 2.462 -0.030 -3.049
H -1.701 1.149 3.711
C 1.447 -1.110 -2.890
H -3.739 -0.333 1.139
H 1.821 -0.002 -0.683

Structure: Nc1cccc(NC(=O)C[N+](=O)[O-])c1

34
C12H19NO2
C -0.040 1.247 2.637
H 0.239 -1.884 0.168
H 0.488 -1.807 -2.850
C 2.021 0.124 0.501
H -1.969 -3.009 -1.618
H 0.392 -3.241 -1.837
C -0.821 0.355 1.649
H 0.607 3.062 1.625
N -1.221 2.054 -0.127
H 1.322 1.957 -0.382
H -2.620 -0.247 -1.544
H -0.711 1.919 3.167
C 0.049 -2.212 -1.937
H 2.121 -0.296 -1.618
C 1.046 1.305 0.447
H 0.467 0.638 3.384
H 1.951 2.125 2.257
C -0.531 -0.181 -0.882
C 0.458 -1.336 -0.757
H 1.857 -0.440 1.425
H -1.842 -1.953 -3.007
C 0.973 2.047 1.784
C -1.496 -2.100 -1.985
C 1.884 -0.825 -0.689
H 3.033 0.526 0.561
H -2.256 -1.230 -0.132
H 2.595 -1.648 -0.596
H -0.272 0.358 -1.799
H -1.896 0.414 1.786
O -0.957 2.577 -1.199
H -0.529 -0.688 1.757
C -0.403 0.814 0.257
O -2.073 2.465 0.646
C -1.866 -0.889 -1.092

Structure: O=[N+]([O-])[C@]12CCC[C@H]1CC[C@@H]1CCC[C@H]12

21
C6H11NO3
H -1.688 0.690 1.012
H -1.843 1.449 -1.264
H -1.000 -1.908 0.301
O 1.172 -0.689 0.934
O 0.609 1.333 1.723
H -2.438 -1.119 -0.358
H 1.027 -1.851 -1.080
C 1.884 1.371 2.375
N 0.332 -2.025 -1.796
O -0.242 0.284 -1.896
C -0.842 1.137 -0.946
H -0.218 2.020 -0.828
C -0.717 -1.067 -1.683
C 0.382 0.219 1.011
H 1.916 2.322 2.895
H 2.684 1.305 1.642
C -1.354 -1.063 -0.280
C -0.956 0.281 0.319
H 1.973 0.545 3.075
H -1.458 -1.276 -2.456
H 0.777 -1.958 -2.700

Structure: COC(=O)[C@H]1CO[C@@H](N)C1